## Computed electron affinities of radicals (gas phase, 298.15 K, machine-learned potential, ±2 kJ/mol)

radical	anion	electron affinity (kJ/mol)
COCC(=O)[CH]C(=O)O	COCC(=O)[CH-]C(=O)O	316.4
COCC(=O)CC([O])=O	COCC(=O)CC(=O)[O-]	374.8
N#C[CH]OC(=O)C(O)S	N#C[CH-]OC(=O)C(O)S	207.1
N#CCOC(=O)[C](O)S	N#CCOC(=O)[C-](O)S	195.2
N#CCOC(=O)C(O)[S]	N#CCOC(=O)C(O)[S-]	302.4